Computed conformers (isolated molecules, atoms numbered as in the SMILES, hydrogens last, ±0.1 kcal/mol)

CN[C@@H]1CC[C@H]2CCCC[C@@H]2OC1:

| conformer | shape | ΔE (kcal/mol) |
| --- | --- | --- |
| 1 | C1-N2-C3-C4 -72°; C5 on C6 equatorial; O12 on C11 equatorial | 0.00 |
| 2 | C1-N2-C3-C4 -57°; C5 on C6 equatorial; O12 on C11 equatorial | 0.20 |
| 3 | C1-N2-C3-C4 -171°; C5 on C6 equatorial; O12 on C11 equatorial | 0.58 |
| 4 | C1-N2-C3-C4 -54°; C5 on C6 equatorial; O12 on C11 equatorial | 0.93 |
| 5 | C1-N2-C3-C4 78°; C5 on C6 equatorial; O12 on C11 equatorial | 1.15 |

CN[C@@H]1CC[C@H]2CCCC[C@H]2OC1:

| conformer | shape | ΔE (kcal/mol) |
| --- | --- | --- |
| 1 | C1-N2-C3-C4 -78°; C5 on C6 equatorial; O12 on C11 axial | 0.00 |
| 2 | C1-N2-C3-C4 -153°; C5 on C6 equatorial; O12 on C11 axial | 0.51 |
| 3 | C1-N2-C3-C4 -62°; C5 on C6 equatorial; O12 on C11 axial | 1.73 |
| 4 | C1-N2-C3-C4 -155° | 3.20 |
| 5 | C1-N2-C3-C4 -165° | 3.43 |

CC(C)(C)c1sc(NO)cc1NC(=O)c1cc[nH]c1:

| conformer | shape | ΔE (kcal/mol) |
| --- | --- | --- |
| 1 | C1-C2-C5-S6 117°; S6-C7-N8-O9 -66°; C7-N8-O9-H30 126°; C10-C11-N12-C13 3°; C11-N12-C13-O14 0° | 0.00 |
| 2 | C1-C2-C5-S6 -123°; S6-C7-N8-O9 -161°; C7-N8-O9-H30 -116°; C10-C11-N12-C13 22°; C11-N12-C13-O14 -2° | 1.05 |
| 3 | C1-C2-C5-S6 -5°; S6-C7-N8-O9 -67°; C7-N8-O9-H30 127°; C10-C11-N12-C13 18°; C11-N12-C13-O14 1° | 1.29 |
| 4 | C1-C2-C5-S6 121°; S6-C7-N8-O9 160°; C7-N8-O9-H30 116°; C10-C11-N12-C13 -10°; C11-N12-C13-O14 1° | 2.38 |

O=C(/C=C/CCO)OCS:

| conformer | shape | ΔE (kcal/mol) |
| --- | --- | --- |
| 1 | O1-C2-C3-C4 1°; C3-C4-C5-C6 -123°; C4-C5-C6-O7 -64°; C5-C6-O7-H17 175°; O1-C2-O8-C9 1° | 0.00 |
| 2 | O1-C2-C3-C4 3°; C3-C4-C5-C6 -5°; C4-C5-C6-O7 68°; C5-C6-O7-H17 176°; O1-C2-O8-C9 1° | 0.56 |
| 3 | O1-C2-C3-C4 3°; C3-C4-C5-C6 -1°; C4-C5-C6-O7 64°; C5-C6-O7-H17 61°; O1-C2-O8-C9 1° | 0.69 |
| 4 | O1-C2-C3-C4 -2°; C3-C4-C5-C6 -110°; C4-C5-C6-O7 66°; C5-C6-O7-H17 -57°; O1-C2-O8-C9 0° | 1.51 |
| 5 | O1-C2-C3-C4 -175°; C3-C4-C5-C6 110°; C4-C5-C6-O7 -66°; C5-C6-O7-H17 56°; O1-C2-O8-C9 1° | 1.98 |

CN(C)c1cccc(CN)c1C(C)(C)C:

| conformer | shape | ΔE (kcal/mol) |
| --- | --- | --- |
| 1 | C1-N2-C4-C5 -66°; C7-C8-C9-N10 107°; C8-C9-N10-H27 -172°; C8-C11-C12-C13 110° | 0.00 |
| 2 | C1-N2-C4-C5 60°; C7-C8-C9-N10 101°; C8-C9-N10-H27 -61°; C8-C11-C12-C13 112° | 0.36 |
| 3 | C1-N2-C4-C5 -99°; C7-C8-C9-N10 80°; C8-C9-N10-H27 -56°; C8-C11-C12-C13 -170° | 1.27 |
| 4 | C1-N2-C4-C5 -57°; C7-C8-C9-N10 -14°; C8-C9-N10-H27 178°; C8-C11-C12-C13 135° | 1.61 |
| 5 | C1-N2-C4-C5 64°; C7-C8-C9-N10 -94°; C8-C9-N10-H27 -174°; C8-C11-C12-C13 8° | 1.68 |

N#Cc1ccc2cc(C#C[C@@H]3CCC[C@@H](CO)[C@@H]3C#N)ncc2c1:

| conformer | shape | ΔE (kcal/mol) |
| --- | --- | --- |
| 1 | C14-C15-C16-O17 63°; C15-C16-O17-H38 169°; C10 on C11 axial; C16 on C15 equatorial; C19 on C18 equatorial | 0.00 |
| 2 | C14-C15-C16-O17 -60°; C15-C16-O17-H38 -75°; C10 on C11 axial; C16 on C15 equatorial; C19 on C18 equatorial | 1.41 |
| 3 | C14-C15-C16-O17 -62°; C15-C16-O17-H38 73°; C10 on C11 axial; C16 on C15 equatorial; C19 on C18 equatorial | 1.79 |
| 4 | C14-C15-C16-O17 -180°; C15-C16-O17-H38 178°; C10 on C11 equatorial; C16 on C15 axial; C19 on C18 axial | 1.85 |
| 5 | C14-C15-C16-O17 179°; C15-C16-O17-H38 67°; C10 on C11 equatorial; C16 on C15 axial; C19 on C18 axial | 3.09 |